Computed conformers (isolated molecules, atoms numbered as in the SMILES, hydrogens last, machine-learned potential, ±0.1 kcal/mol):

O=C(N[C@@H]1CCO[C@@H]2NCOC[C@H]12)c1ccco1

{"conformer": "1", "shape": "O1-C2-N3-C4 3°; C2-N3-C4-C5 -157°; O1-C2-C14-C15 0°; N3 on C4 equatorial; N9 on C8 equatorial; C12 on C13 axial; O7 on C8 axial; C4 on C13 equatorial", "relative_energy_kcal_per_mol": 0.00}
{"conformer": "2", "shape": "O1-C2-N3-C4 -6°; C2-N3-C4-C5 -81°; O1-C2-C14-C15 0°; N3 on C4 equatorial; N9 on C8 equatorial; C12 on C13 axial; O7 on C8 axial; C4 on C13 equatorial", "relative_energy_kcal_per_mol": 0.51}
{"conformer": "3", "shape": "O1-C2-N3-C4 3°; C2-N3-C4-C5 -160°; O1-C2-C14-C15 0°", "relative_energy_kcal_per_mol": 3.64}
{"conformer": "4", "shape": "O1-C2-N3-C4 1°; C2-N3-C4-C5 -163°; O1-C2-C14-C15 -1°", "relative_energy_kcal_per_mol": 3.64}
{"conformer": "5", "shape": "O1-C2-N3-C4 -7°; C2-N3-C4-C5 -82°; O1-C2-C14-C15 -170°; N3 on C4 equatorial; N9 on C8 equatorial; C12 on C13 axial; O7 on C8 axial; C4 on C13 equatorial", "relative_energy_kcal_per_mol": 3.99}

O=C(N[C@@H]1CCO[C@H]2NCOC[C@@H]21)c1ccco1

{"conformer": "1", "shape": "O1-C2-N3-C4 -2°; C2-N3-C4-C5 -145°; O1-C2-C14-C15 0°; N3 on C4 axial; N9 on C8 equatorial; C12 on C13 equatorial; O7 on C8 equatorial; C4 on C13 equatorial", "relative_energy_kcal_per_mol": 0.00}
{"conformer": "2", "shape": "O1-C2-N3-C4 -4°; C2-N3-C4-C5 -83°; O1-C2-C14-C15 -1°; N3 on C4 axial; N9 on C8 equatorial; C12 on C13 equatorial; O7 on C8 equatorial; C4 on C13 equatorial", "relative_energy_kcal_per_mol": 0.56}
{"conformer": "3", "shape": "O1-C2-N3-C4 -5°; C2-N3-C4-C5 -146°; O1-C2-C14-C15 -164°; N3 on C4 axial; N9 on C8 equatorial; C12 on C13 equatorial; O7 on C8 equatorial; C4 on C13 equatorial", "relative_energy_kcal_per_mol": 3.68}
{"conformer": "4", "shape": "O1-C2-N3-C4 3°; C2-N3-C4-C5 65°; O1-C2-C14-C15 -1°; N3 on C4 axial; N9 on C8 equatorial; C12 on C13 equatorial; O7 on C8 equatorial; C4 on C13 equatorial", "relative_energy_kcal_per_mol": 4.53}
{"conformer": "5", "shape": "O1-C2-N3-C4 6°; C2-N3-C4-C5 58°; O1-C2-C14-C15 0°", "relative_energy_kcal_per_mol": 6.26}

O=C(N[C@@H]1CCO[C@H]2NCOC[C@H]21)c1ccco1

{"conformer": "1", "shape": "O1-C2-N3-C4 3°; C2-N3-C4-C5 -76°; O1-C2-C14-C15 -2°; N3 on C4 axial; N9 on C8 equatorial; C12 on C13 axial; O7 on C8 axial; C4 on C13 equatorial", "relative_energy_kcal_per_mol": 0.00}
{"conformer": "2", "shape": "O1-C2-N3-C4 -6°; C2-N3-C4-C5 -82°; O1-C2-C14-C15 0°; N3 on C4 equatorial; N9 on C8 axial; C12 on C13 equatorial; O7 on C8 equatorial; C4 on C13 axial", "relative_energy_kcal_per_mol": 0.38}
{"conformer": "3", "shape": "O1-C2-N3-C4 0°; C2-N3-C4-C5 -162°; O1-C2-C14-C15 0°; N3 on C4 axial; N9 on C8 equatorial; C12 on C13 axial; O7 on C8 axial; C4 on C13 equatorial", "relative_energy_kcal_per_mol": 0.45}
{"conformer": "4", "shape": "O1-C2-N3-C4 0°; C2-N3-C4-C5 63°; O1-C2-C14-C15 0°; N3 on C4 equatorial; N9 on C8 axial; C12 on C13 equatorial; O7 on C8 equatorial; C4 on C13 axial", "relative_energy_kcal_per_mol": 1.01}
{"conformer": "5", "shape": "O1-C2-N3-C4 1°; C2-N3-C4-C5 -160°; O1-C2-C14-C15 1°", "relative_energy_kcal_per_mol": 4.11}

C=C[C@@H](Cc1ccccc1)N/C=C/COC

{"conformer": "1", "shape": "C1-C2-C3-C4 108°; C2-C3-C4-C5 62°; C3-C4-C5-C6 -92°; C2-C3-N11-C12 168°; C3-N11-C12-C13 -13°", "relative_energy_kcal_per_mol": 0.00}
{"conformer": "2", "shape": "C1-C2-C3-C4 116°; C2-C3-C4-C5 -179°; C3-C4-C5-C6 75°; C2-C3-N11-C12 66°; C3-N11-C12-C13 145°", "relative_energy_kcal_per_mol": 0.04}
{"conformer": "3", "shape": "C1-C2-C3-C4 107°; C2-C3-C4-C5 61°; C3-C4-C5-C6 84°; C2-C3-N11-C12 169°; C3-N11-C12-C13 146°", "relative_energy_kcal_per_mol": 0.17}
{"conformer": "4", "shape": "C1-C2-C3-C4 -119°; C2-C3-C4-C5 -61°; C3-C4-C5-C6 -76°; C2-C3-N11-C12 71°; C3-N11-C12-C13 -151°", "relative_energy_kcal_per_mol": 0.47}
{"conformer": "5", "shape": "C1-C2-C3-C4 108°; C2-C3-C4-C5 63°; C3-C4-C5-C6 86°; C2-C3-N11-C12 169°; C3-N11-C12-C13 -16°", "relative_energy_kcal_per_mol": 1.35}

C=C[C@@H](Cc1ccccc1)N/C=C\COC

{"conformer": "1", "shape": "C1-C2-C3-C4 116°; C2-C3-C4-C5 -176°; C3-C4-C5-C6 76°; C2-C3-N11-C12 67°; C3-N11-C12-C13 154°; hydrogen bond N11-H···O15 2.06 Å", "relative_energy_kcal_per_mol": 0.00}
{"conformer": "2", "shape": "C1-C2-C3-C4 114°; C2-C3-C4-C5 179°; C3-C4-C5-C6 -105°; C2-C3-N11-C12 60°; C3-N11-C12-C13 154°; hydrogen bond N11-H···O15 2.10 Å", "relative_energy_kcal_per_mol": 1.13}
{"conformer": "3", "shape": "C1-C2-C3-C4 -120°; C2-C3-C4-C5 73°; C3-C4-C5-C6 93°; C2-C3-N11-C12 70°; C3-N11-C12-C13 -153°", "relative_energy_kcal_per_mol": 2.65}
{"conformer": "4", "shape": "C1-C2-C3-C4 3°; C2-C3-C4-C5 -176°; C3-C4-C5-C6 83°; C2-C3-N11-C12 -63°; C3-N11-C12-C13 -148°", "relative_energy_kcal_per_mol": 2.81}
{"conformer": "5", "shape": "C1-C2-C3-C4 112°; C2-C3-C4-C5 -68°; C3-C4-C5-C6 -76°; C2-C3-N11-C12 64°; C3-N11-C12-C13 157°; hydrogen bond N11-H···O15 2.11 Å", "relative_energy_kcal_per_mol": 2.86}

O=C(O[C@@H]1CC[C@@H]2COCC[C@@H]21)c1ccccc1

{"conformer": "1", "shape": "O1-C2-O3-C4 1°; C2-O3-C4-C5 -169°; O1-C2-C13-C14 -177°; C6 on C7 axial; C4 on C12 equatorial", "relative_energy_kcal_per_mol": 0.00}
{"conformer": "2", "shape": "O1-C2-O3-C4 -1°; C2-O3-C4-C5 -76°; O1-C2-C13-C14 -3°; C6 on C7 axial; C4 on C12 equatorial", "relative_energy_kcal_per_mol": 0.41}
{"conformer": "3", "shape": "O1-C2-O3-C4 -2°; C2-O3-C4-C5 -79°; O1-C2-C13-C14 168°; C6 on C7 equatorial; C4 on C12 axial", "relative_energy_kcal_per_mol": 2.04}